Computed reaction enthalpies from bond strengths (gas phase, 298.15 K, bond dissociation enthalpies in kJ/mol, ±2 kJ/mol):

CN(C)CC(=S)c1cccs1 + Cl (hydrogen chloride) -> CN(C)C(Cl)C(=S)c1cccs1 + [H][H] (hydrogen); broken C-H in CN(C)CC(=S)c1cccs1 308, Cl-H in Cl (hydrogen chloride) 431; formed C-Cl in CN(C)C(Cl)C(=S)c1cccs1 244, H-H in [H][H] (hydrogen) 435; ΔH 739 - 679 = 60 kJ/mol